Computed bond dissociation enthalpy by substituent (gas phase, 298.15 K, machine-learned potential, ±0.5 kcal/mol)

substituent: molecule | product | bond dissociation enthalpy (kcal/mol)
4-methylphenyl: Cc1ccc(C[SiH3])cc1 | Cc1ccc(C[SiH2])cc1 + [H] | 92.2
H: C[SiH3] | C[SiH2] + [H] | 92.7
methyl: CC[SiH3] | CC[SiH2] + [H] | 92.6
chloromethyl: [SiH3]CCCl | [SiH2]CCCl + [H] | 92.7
ethynyl: C#CC[SiH3] | C#CC[SiH2] + [H] | 92.8
bromo: [SiH3]CBr | [SiH2]CBr + [H] | 91.8
silyl: [SiH3]C[SiH3] | [SiH2]C[SiH3] + [H] | 91.8
allyl: C=CCC[SiH3] | C=CCC[SiH2] + [H] | 92.5